# Bond lengths and angles, calculated (isolated molecules, atoms numbered as in the SMILES, hydrogens last)

## COC(=O)C[C@H](CO)OC(F)(F)F

bond,length (Å)
C1-O2,1.434
O2-C3,1.338
C3=O4,1.205
C3-C5,1.506
C5-C6,1.516
C6-C7,1.513
C7-O8,1.407
C6-O9,1.452
O9-C10,1.338
C10-F11,1.321
C10-F12,1.340
C10-F13,1.336

angle,value (degrees)
C1-O2-C3,114.6
O2-C3-O4,123.9
O2-C3-C5,110.8
O4-C3-C5,125.2
C3-C5-C6,112.1
C5-C6-C7,112.8
C5-C6-O9,108.4
C7-C6-O9,105.5
C6-C7-O8,112.2
C6-O9-C10,115.9
O9-C10-F11,108.4
O9-C10-F12,112.7
O9-C10-F13,112.6
F11-C10-F12,108.4

## OC/C=C/C1CC1

bond,length (Å)
O1-C2,1.424
C2-C3,1.494
C3=C4,1.335
C4-C5,1.480
C5-C6,1.510
C6-C7,1.503
C7-C5,1.498

angle,value (degrees)
O1-C2-C3,112.0
C2-C3-C4,123.1
C3-C4-C5,126.0
C4-C5-C6,119.2
C4-C5-C7,121.6
C6-C5-C7,60.0
C5-C6-C7,59.6
C6-C7-C5,60.4

## OC/C=C\C1CC1

bond,length (Å)
O1-C2,1.427
C2-C3,1.504
C3=C4,1.338
C4-C5,1.470
C5-C6,1.511
C6-C7,1.495
C7-C5,1.511

angle,value (degrees)
O1-C2-C3,113.2
C2-C3-C4,123.9
C3-C4-C5,125.7
C4-C5-C6,118.4
C4-C5-C7,118.1
C6-C5-C7,59.3
C5-C6-C7,60.3
C6-C7-C5,60.4

## C[C@H](F)CC[N+](=O)[O-]

bond,length (Å)
C1-C2,1.507
C2-F3,1.400
C2-C4,1.514
C4-C5,1.511
C5-N6,1.502
N6=O7,1.222
N6-O8,1.219

angle,value (degrees)
C1-C2-F3,108.5
C1-C2-C4,113.0
F3-C2-C4,107.6
C2-C4-C5,113.2
C4-C5-N6,112.5
C5-N6-O7,118.1
C5-N6-O8,116.6
O7-N6-O8,125.2